## Bond lengths and angles (calculated, isolated molecules, atoms numbered as in the SMILES, hydrogens last)

### O=C(F)c1nnc2c(n1)[C@@H]1CCO[C@@H]1[C@@H]2C(F)F

bond: length (Å)
O1=C2: 1.181
C2-F3: 1.330
C2-C4: 1.502
C4:N5: 1.323
N5:N6: 1.346
N6:C7: 1.315
C7:C8: 1.408
C8:N9: 1.310
C8-C10: 1.501
C10-C11: 1.523
C11-C12: 1.523
C12-O13: 1.435
O13-C14: 1.424
C14-C15: 1.540
C15-C16: 1.511
C16-F17: 1.360
C16-F18: 1.353
N9:C4: 1.349
C14-C10: 1.538
C15-C7: 1.503

angle: value (degrees)
O1-C2-F3: 122.1
O1-C2-C4: 125.7
F3-C2-C4: 112.2
C2-C4-N5: 117.0
C2-C4-N9: 115.0
N5-C4-N9: 128.1
C4-N5-N6: 118.7
N5-N6-C7: 116.4
N6-C7-C8: 122.5
N6-C7-C15: 127.4
C8-C7-C15: 110.1
C7-C8-N9: 121.7
C7-C8-C10: 111.3
N9-C8-C10: 126.9

### O=C(F)c1nnc2c(n1)[C@@H]1CCO[C@H]1[C@@H]2C(F)F

bond: length (Å)
O1=C2: 1.181
C2-F3: 1.330
C2-C4: 1.503
C4:N5: 1.320
N5:N6: 1.351
N6:C7: 1.309
C7:C8: 1.422
C8:N9: 1.307
C8-C10: 1.489
C10-C11: 1.513
C11-C12: 1.561
C12-O13: 1.451
O13-C14: 1.397
C14-C15: 1.528
C15-C16: 1.511
C16-F17: 1.358
C16-F18: 1.354
N9:C4: 1.354
C14-C10: 1.524
C15-C7: 1.520

angle: value (degrees)
O1-C2-F3: 122.1
O1-C2-C4: 125.7
F3-C2-C4: 112.2
C2-C4-N5: 116.8
C2-C4-N9: 114.7
N5-C4-N9: 128.5
C4-N5-N6: 118.6
N5-N6-C7: 116.4
N6-C7-C8: 122.7
N6-C7-C15: 125.9
C8-C7-C15: 111.4
C7-C8-N9: 121.4
C7-C8-C10: 106.7
N9-C8-C10: 131.8

### O=C(F)c1nnc2c(n1)[C@@H]1CCO[C@H]1[C@H]2C(F)F

bond: length (Å)
O1=C2: 1.181
C2-F3: 1.331
C2-C4: 1.503
C4:N5: 1.321
N5:N6: 1.349
N6:C7: 1.311
C7:C8: 1.424
C8:N9: 1.308
C8-C10: 1.490
C10-C11: 1.513
C11-C12: 1.560
C12-O13: 1.456
O13-C14: 1.399
C14-C15: 1.532
C15-C16: 1.517
C16-F17: 1.362
C16-F18: 1.352
N9:C4: 1.353
C14-C10: 1.521
C15-C7: 1.522

angle: value (degrees)
O1-C2-F3: 122.1
O1-C2-C4: 125.7
F3-C2-C4: 112.2
C2-C4-N5: 116.8
C2-C4-N9: 114.8
N5-C4-N9: 128.4
C4-N5-N6: 118.7
N5-N6-C7: 116.5
N6-C7-C8: 122.6
N6-C7-C15: 125.6
C8-C7-C15: 111.7
C7-C8-N9: 121.4
C7-C8-C10: 107.4
N9-C8-C10: 131.1

### C=C[C@@]12CCS[C@@]1(C)CCC[C@H]2NO

bond: length (Å)
C1=C2: 1.336
C2-C3: 1.518
C3-C4: 1.533
C4-C5: 1.541
C5-S6: 1.833
S6-C7: 1.824
C7-C8: 1.536
C7-C9: 1.526
C9-C10: 1.531
C10-C11: 1.528
C11-C12: 1.533
C12-N13: 1.458
N13-O14: 1.442
C7-C3: 1.558
C12-C3: 1.553

angle: value (degrees)
C1-C2-C3: 124.6
C2-C3-C4: 108.9
C2-C3-C7: 110.7
C2-C3-C12: 109.1
C4-C3-C7: 103.3
C4-C3-C12: 116.6
C7-C3-C12: 108.2
C3-C4-C5: 106.8
C4-C5-S6: 108.2
C5-S6-C7: 92.1
S6-C7-C8: 107.7
S6-C7-C9: 112.8
S6-C7-C3: 102.1
C8-C7-C9: 108.9

### C=C[C@@]12CCS[C@]1(C)CCC[C@H]2NO

bond: length (Å)
C1=C2: 1.334
C2-C3: 1.518
C3-C4: 1.544
C4-C5: 1.528
C5-S6: 1.824
S6-C7: 1.840
C7-C8: 1.526
C7-C9: 1.539
C9-C10: 1.524
C10-C11: 1.522
C11-C12: 1.525
C12-N13: 1.468
N13-O14: 1.442
C7-C3: 1.557
C12-C3: 1.546

angle: value (degrees)
C1-C2-C3: 125.9
C2-C3-C4: 106.2
C2-C3-C7: 110.9
C2-C3-C12: 112.0
C4-C3-C7: 104.0
C4-C3-C12: 110.2
C7-C3-C12: 113.0
C3-C4-C5: 107.4
C4-C5-S6: 106.6
C5-S6-C7: 94.7
S6-C7-C8: 108.0
S6-C7-C9: 108.8
S6-C7-C3: 104.0
C8-C7-C9: 109.8

### Cc1ccc([C@@H](C)N2CCCC[C@@H]3CCO[C@@H]32)c(OC(F)(F)F)c1

bond: length (Å)
C1-C2: 1.502
C2:C3: 1.389
C3:C4: 1.393
C4:C5: 1.391
C5-C6: 1.516
C6-C7: 1.528
C6-N8: 1.469
N8-C9: 1.461
C9-C10: 1.522
C10-C11: 1.523
C11-C12: 1.527
C12-C13: 1.528
C13-C14: 1.528
C14-C15: 1.516
C15-O16: 1.420
O16-C17: 1.449
C5:C18: 1.396
C18-O19: 1.398
O19-C20: 1.341
C20-F21: 1.339
C20-F22: 1.324
C20-F23: 1.331
C18:C24: 1.383
C24:C2: 1.396
C17-N8: 1.424
C17-C13: 1.550

angle: value (degrees)
C1-C2-C3: 121.5
C1-C2-C24: 120.0
C3-C2-C24: 118.4
C2-C3-C4: 120.8
C3-C4-C5: 121.6
C4-C5-C6: 123.5
C4-C5-C18: 116.5
C6-C5-C18: 119.9
C5-C6-C7: 113.1
C5-C6-N8: 108.7
C7-C6-N8: 114.8
C6-N8-C9: 115.1
C6-N8-C17: 114.2
C9-N8-C17: 116.3